Reaction enthalpies from bond strengths, computed (gas phase, 298.15 K, bond dissociation enthalpies in kJ/mol, machine-learned potential, ±2 kJ/mol)

CC(=O)Nc1ncc(C(C)C)cn1 + N (ammonia) -> CC(=O)NN + CC(C)c1cncnc1
Broken: N-C in CC(=O)Nc1ncc(C(C)C)cn1 471.3, N-H in N (ammonia) 448.6
Formed: N-N in CC(=O)NN 321.1, C-H in CC(C)c1cncnc1 456.3
ΔH = 919.9 - 777.4 = 142.5 kJ/mol

CC(=O)Nc1ncc(C=O)cn1 + C (methane) -> CC(=O)Nc1ncc(C(C)=O)cn1 + [H][H] (hydrogen)
Broken: C-H in CC(=O)Nc1ncc(C=O)cn1 379.9, C-H in C (methane) 438.0
Formed: C-C in CC(=O)Nc1ncc(C(C)=O)cn1 358.5, H-H in [H][H] (hydrogen) 435.4
ΔH = 817.9 - 793.9 = 24.0 kJ/mol